# Electron affinities of radicals, calculated (gas phase, 298.15 K, machine-learned potential, ±0.5 kcal/mol)

radical: anion; electron affinity (kcal/mol)
[CH2]C(=O)NCNCF: [CH2-]C(=O)NCNCF; 40.1
CC(=O)[N]CNCF: CC(=O)[N-]CNCF; 66.2